**Bonds broken and formed (calculated, isolated molecules, 298.15 K, bond dissociation enthalpies in kJ/mol, from a machine-learned potential, ±2 kJ/mol)**

CN(C)C1C=CCCC1 + O → CN(C)C1C=CCCC1O + [H][H]
Broken: C-H in CN(C)C1C=CCCC1 414, O-H in O 496
Formed: C-O in CN(C)C1C=CCCC1O 411, H-H in [H][H] 435
ΔH = 910 - 846 = 64 kJ/mol